Conformers, computed (gas phase, atoms numbered as in the SMILES, hydrogens last, from a machine-learned potential, ±0.004 eV):

CC(C)(C)CCO[C@H]1C[C@H](B(O)O)[C@H](CN)[C@@H]1S(N)(=O)=O:

conformer,shape,ΔE (eV)
1,C1-C2-C5-C6 69°; C2-C5-C6-O7 -168°; C5-C6-O7-C8 -68°; C6-O7-C8-C9 175°; C9-C10-B11-O12 18°; hydrogen bond N19-H···N16 1.96 Å,0.000
2,C1-C2-C5-C6 -175°; C2-C5-C6-O7 -175°; C5-C6-O7-C8 -179°; C6-O7-C8-C9 73°; C9-C10-B11-O12 6°,0.228

F[C@H]1N[C@@H]1Br:

conformer,shape,ΔE (eV)
1,differs in other angles,0.000
2,differs in other angles,0.057

C1CCCC(SC[C@H]2CCCSC2)CC1:

conformer,shape,ΔE (eV)
1,C4-C5-S6-C7 -137°; C5-S6-C7-C8 -65°; S6-C7-C8-C9 175°; C7 on C8 equatorial,0.000
2,C4-C5-S6-C7 -60°; C5-S6-C7-C8 100°; S6-C7-C8-C9 65°; C7 on C8 equatorial,0.015
3,C4-C5-S6-C7 -169°; C5-S6-C7-C8 156°; S6-C7-C8-C9 164°; C7 on C8 axial,0.023
4,C4-C5-S6-C7 -159°; C5-S6-C7-C8 179°; S6-C7-C8-C9 -61°; C7 on C8 equatorial,0.033
5,C4-C5-S6-C7 62°; C5-S6-C7-C8 154°; S6-C7-C8-C9 165°; C7 on C8 axial,0.035

CO[C@](O)(C=O)CS(C)(=O)=O:

conformer,shape,ΔE (eV)
1,C1-O2-C3-O4 59°; O2-C3-O4-H15 73°; O2-C3-C5-O6 -75°; O2-C3-C7-S8 -63°; C3-C7-S8-C9 80°; hydrogen bond O4-H···O10 1.89 Å,0.000
2,C1-O2-C3-O4 49°; O2-C3-O4-H15 -103°; O2-C3-C5-O6 105°; O2-C3-C7-S8 171°; C3-C7-S8-C9 78°; hydrogen bond O4-H···O6 2.01 Å,0.009
3,C1-O2-C3-O4 56°; O2-C3-O4-H15 -118°; O2-C3-C5-O6 123°; O2-C3-C7-S8 55°; C3-C7-S8-C9 -76°; hydrogen bond O4-H···O6 1.97 Å,0.046
4,C1-O2-C3-O4 -44°; O2-C3-O4-H15 -106°; O2-C3-C5-O6 122°; O2-C3-C7-S8 55°; C3-C7-S8-C9 -71°; hydrogen bond O4-H···O6 1.97 Å,0.118

COc1ccc(CO/C=C/C(F)F)cc1:

conformer,shape,ΔE (eV)
1,C1-O2-C3-C4 0°; C5-C6-C7-O8 138°; C6-C7-O8-C9 -73°; C7-O8-C9-C10 1°; C9-C10-C11-F12 121°,0.000
2,C1-O2-C3-C4 179°; C5-C6-C7-O8 -127°; C6-C7-O8-C9 -179°; C7-O8-C9-C10 -1°; C9-C10-C11-F12 122°,0.007
3,C1-O2-C3-C4 -1°; C5-C6-C7-O8 -37°; C6-C7-O8-C9 -74°; C7-O8-C9-C10 3°; C9-C10-C11-F12 2°,0.045
4,C1-O2-C3-C4 0°; C5-C6-C7-O8 119°; C6-C7-O8-C9 179°; C7-O8-C9-C10 1°; C9-C10-C11-F12 -123°,0.048
5,C1-O2-C3-C4 179°; C5-C6-C7-O8 -118°; C6-C7-O8-C9 -178°; C7-O8-C9-C10 -2°; C9-C10-C11-F12 -124°,0.053

COc1ccc(CO/C=C\C(F)F)cc1:

conformer,shape,ΔE (eV)
1,C1-O2-C3-C4 179°; C5-C6-C7-O8 -53°; C6-C7-O8-C9 -64°; C7-O8-C9-C10 -176°; C9-C10-C11-F12 124°,0.000
2,C1-O2-C3-C4 -179°; C5-C6-C7-O8 132°; C6-C7-O8-C9 -64°; C7-O8-C9-C10 179°; C9-C10-C11-F12 -121°,0.002
3,C1-O2-C3-C4 -180°; C5-C6-C7-O8 -68°; C6-C7-O8-C9 178°; C7-O8-C9-C10 -175°; C9-C10-C11-F12 -125°,0.034
4,C1-O2-C3-C4 -178°; C5-C6-C7-O8 115°; C6-C7-O8-C9 176°; C7-O8-C9-C10 177°; C9-C10-C11-F12 -125°,0.039